**Heats of reaction, calculated (isolated molecules, 298.15 K, from a machine-learned potential, ±3 kJ/mol)**

reaction: type, heat of reaction (kJ/mol)
- COCC(=O)NCc1ccccc1 + nitric acid (O[N+](=O)[O-]) ⇌ COCC(=O)NCc1ccc([N+](=O)[O-])cc1 + water (O): nitration of the aromatic ring with nitric acid, -129.1
- COCC(=O)NCc1ccccc1 + chlorine (ClCl) ⇌ COC(Cl)C(=O)NCc1ccccc1 + hydrogen chloride (Cl): chlorination of a saturated carbon, -127.2
- COCC(=O)NCc1ccccc1 + nitric acid (O[N+](=O)[O-]) ⇌ COCC(=O)NCc1ccccc1[N+](=O)[O-] + water (O): nitration of the aromatic ring with nitric acid, -123.2
- COCC(=O)NCc1ccccc1 + methane (C) ⇌ CCOC + O=CNCc1ccccc1: exchange of groups with methane, 36.6
- COCC(C)CC(=O)O + methane (C) ⇌ ethane (CC) + COCCCC(=O)O: exchange of groups with methane, 18.1
- COCC(C)CC(=O)O + chlorine (ClCl) ⇌ COCC(CCl)CC(=O)O + hydrogen chloride (Cl): chlorination of a saturated carbon, -120.4
- COCC(C)CC(=O)O + methylamine (CN) ⇌ CNC(=O)CC(C)COC + water (O): condensation of the acid with methylamine, -29.7
- COCC(C)CC(=O)O + chlorine (ClCl) ⇌ COC(Cl)C(C)CC(=O)O + hydrogen chloride (Cl): chlorination of a saturated carbon, -146.3